# Conformers, calculated (isolated molecules, atoms numbered as in the SMILES, hydrogens last, machine-learned potential, ±0.4 kJ/mol)

## O=C(CCO)OC(=O)CCCl

| conformer | shape | ΔE (kJ/mol) |
| --- | --- | --- |
| 1 | O1-C2-C3-C4 -10°; C2-C3-C4-O5 64°; C3-C4-O5-H16 -68°; O1-C2-O6-C7 110°; C2-O6-C7-O8 -4°; hydrogen bond O5-H···O1 2.24 Å | 0.00 |
| 2 | O1-C2-C3-C4 4°; C2-C3-C4-O5 -63°; C3-C4-O5-H16 68°; O1-C2-O6-C7 -9°; C2-O6-C7-O8 142°; hydrogen bond O5-H···O1 2.23 Å | 1.73 |
| 3 | O1-C2-C3-C4 -7°; C2-C3-C4-O5 -62°; C3-C4-O5-H16 72°; O1-C2-O6-C7 -144°; C2-O6-C7-O8 10°; hydrogen bond O5-H···O1 2.29 Å | 2.65 |
| 4 | O1-C2-C3-C4 -8°; C2-C3-C4-O5 -62°; C3-C4-O5-H16 73°; O1-C2-O6-C7 -162°; C2-O6-C7-O8 10°; hydrogen bond O5-H···O1 2.28 Å | 3.61 |
| 5 | O1-C2-C3-C4 0°; C2-C3-C4-O5 63°; C3-C4-O5-H16 -71°; O1-C2-O6-C7 33°; C2-O6-C7-O8 24°; hydrogen bond O5-H···O1 2.26 Å | 3.79 |

## C#C[C@H]1C[C@H](C(C)C)NCC[C@@]1(Br)COCC

| conformer | shape | ΔE (kJ/mol) |
| --- | --- | --- |
| 1 | C4-C5-C6-C7 44°; C11-C12-C14-O15 67°; C12-C14-O15-C16 157°; C14-O15-C16-C17 69° | 0.00 |
| 2 | C4-C5-C6-C7 59°; C11-C12-C14-O15 66°; C12-C14-O15-C16 166°; C14-O15-C16-C17 -179° | 0.32 |
| 3 | C4-C5-C6-C7 171°; C11-C12-C14-O15 67°; C12-C14-O15-C16 177°; C14-O15-C16-C17 -77° | 1.26 |
| 4 | C4-C5-C6-C7 59°; C11-C12-C14-O15 -178°; C12-C14-O15-C16 170°; C14-O15-C16-C17 -81° | 3.05 |
| 5 | C4-C5-C6-C7 -71°; C11-C12-C14-O15 -47°; C12-C14-O15-C16 -174°; C14-O15-C16-C17 180° | 3.90 |

## C#C[C@H]1C[C@@H](C(C)C)NCC[C@]1(Br)COCC

| conformer | shape | ΔE (kJ/mol) |
| --- | --- | --- |
| 1 | C4-C5-C6-C7 -178°; C11-C12-C14-O15 -68°; C12-C14-O15-C16 -173°; C14-O15-C16-C17 -179° | 0.00 |
| 2 | C4-C5-C6-C7 53°; C11-C12-C14-O15 -62°; C12-C14-O15-C16 -176°; C14-O15-C16-C17 -179° | 2.25 |
| 3 | C4-C5-C6-C7 -164°; C11-C12-C14-O15 -67°; C12-C14-O15-C16 -173°; C14-O15-C16-C17 78° | 4.02 |
| 4 | C4-C5-C6-C7 -175°; C11-C12-C14-O15 -62°; C12-C14-O15-C16 -174°; C14-O15-C16-C17 79° | 6.89 |

## C#C[C@H]1C[C@@H](C(C)C)NCC[C@@]1(Br)COCC

| conformer | shape | ΔE (kJ/mol) |
| --- | --- | --- |
| 1 | C4-C5-C6-C7 -72°; C11-C12-C14-O15 66°; C12-C14-O15-C16 175°; C14-O15-C16-C17 -79° | 0.00 |
| 2 | C4-C5-C6-C7 -71°; C11-C12-C14-O15 -47°; C12-C14-O15-C16 -178°; C14-O15-C16-C17 179° | 1.62 |
| 3 | C4-C5-C6-C7 -172°; C11-C12-C14-O15 178°; C12-C14-O15-C16 179°; C14-O15-C16-C17 179° | 2.94 |
| 4 | C4-C5-C6-C7 67°; C11-C12-C14-O15 68°; C12-C14-O15-C16 156°; C14-O15-C16-C17 69° | 3.24 |
| 5 | C4-C5-C6-C7 56°; C11-C12-C14-O15 -49°; C12-C14-O15-C16 -178°; C14-O15-C16-C17 -180° | 6.95 |

## O=[N+]([O-])C/N=C/C1CCC1

| conformer | shape | ΔE (kJ/mol) |
| --- | --- | --- |
| 1 | O1-N2-C4-N5 -42°; N2-C4-N5-C6 110°; N5-C6-C7-C8 105° | 0.00 |
| 2 | O1-N2-C4-N5 -45°; N2-C4-N5-C6 113°; N5-C6-C7-C8 -130° | 0.95 |
| 3 | O1-N2-C4-N5 -49°; N2-C4-N5-C6 105°; N5-C6-C7-C8 -134° | 0.97 |
| 4 | O1-N2-C4-N5 -43°; N2-C4-N5-C6 108°; N5-C6-C7-C8 -4° | 1.40 |

## O=[N+]([O-])C/N=C\C1CCC1

| conformer | shape | ΔE (kJ/mol) |
| --- | --- | --- |
| 1 | O1-N2-C4-N5 27°; N2-C4-N5-C6 -77°; N5-C6-C7-C8 -136° | 0.00 |
| 2 | O1-N2-C4-N5 -141°; N2-C4-N5-C6 -95°; N5-C6-C7-C8 174° | 4.34 |
| 3 | O1-N2-C4-N5 -132°; N2-C4-N5-C6 -111°; N5-C6-C7-C8 77° | 4.48 |
| 4 | O1-N2-C4-N5 -90°; N2-C4-N5-C6 -177°; N5-C6-C7-C8 -76° | 4.63 |
| 5 | O1-N2-C4-N5 87°; N2-C4-N5-C6 -176°; N5-C6-C7-C8 -177° | 7.40 |